## Bonds broken and formed (computed, isolated molecules, 298.15 K, bond dissociation enthalpies in kcal/mol, machine-learned potential, ±0.6 kcal/mol)

CC(C)CCC(CC(N)=O)S(C)(=O)=O + C -> CC(C)C + CCC(CC(N)=O)S(C)(=O)=O: ΔH 2.8 kcal/mol
  broken: C-C in CC(C)CCC(CC(N)=O)S(C)(=O)=O 87.8, C-H in C 104.7
  formed: C-C in CC(C)C 88.2, C-H in CCC(CC(N)=O)S(C)(=O)=O 101.5